Calculated effects of one substituent (gas phase, 298.15 K, machine-learned potential, ±0.5 kcal/mol)

Bond dissociation enthalpy

| substituent | molecule | product | bond dissociation enthalpy (kcal/mol) |
| --- | --- | --- | --- |
| vinyl | C=CCSCBr | C=C[CH]SCBr + [H] | 84.5 |
| phenyl | BrCSCc1ccccc1 | BrCS[CH]c1ccccc1 + [H] | 86.4 |
| cyano | N#CCSCBr | N#C[CH]SCBr + [H] | 87.2 |
| methylthio | CSCSCBr | CS[CH]SCBr + [H] | 91.3 |
| nitro | O=[N+]([O-])CSCBr | O=[N+]([O-])[CH]SCBr + [H] | 92.8 |
| chloromethyl | ClCCSCBr | ClC[CH]SCBr + [H] | 93.3 |
| tert-butyl | CC(C)(C)CSCBr | CC(C)(C)[CH]SCBr + [H] | 94.1 |
| H | CSCBr | [CH2]SCBr + [H] | 95.2 |

| substituent | molecule | product | bond dissociation enthalpy (kcal/mol) |
| --- | --- | --- | --- |
| H | N=CCCN | N=C[CH]CN + [H] | 89.3 |
| 4-aminophenyl | N=C(CCN)c1ccc(N)cc1 | N=C([CH]CN)c1ccc(N)cc1 + [H] | 91.1 |
| oxiranyl | N=C(CCN)C1CO1 | N=C([CH]CN)C1CO1 + [H] | 91.6 |
| propynyl | CC#CC(=N)CCN | CC#CC(=N)[CH]CN + [H] | 91.7 |
| methylsulfinyl | CS(=O)C(=N)CCN | CS(=O)C(=N)[CH]CN + [H] | 91.7 |
| isopropenyl | C=C(C)C(=N)CCN | C=C(C)C(=N)[CH]CN + [H] | 92.0 |
| mercapto | N=C(S)CCN | N=C(S)[CH]CN + [H] | 92.9 |
| methoxy | COC(=N)CCN | COC(=N)[CH]CN + [H] | 94.2 |

Deprotonation enthalpy

| substituent | molecule | product | deprotonation enthalpy (kcal/mol) |
| --- | --- | --- | --- |
| nitro | NC(C(=O)OC[N+](=O)[O-])c1ccccc1 | NC(C(=O)O[CH-][N+](=O)[O-])c1ccccc1 | 348.7 |
| formyl | NC(C(=O)OCC=O)c1ccccc1 | NC(C(=O)O[CH-]C=O)c1ccccc1 | 352.1 |
| acetyl | CC(=O)COC(=O)C(N)c1ccccc1 | CC(=O)[CH-]OC(=O)C(N)c1ccccc1 | 355.7 |
| carboxy | NC(C(=O)OCC(=O)O)c1ccccc1 | NC(C(=O)O[CH-]C(=O)O)c1ccccc1 | 358.0 |
| methylsulfonyl | CS(=O)(=O)COC(=O)C(N)c1ccccc1 | CS(=O)(=O)[CH-]OC(=O)C(N)c1ccccc1 | 359.7 |
| cyano | N#CCOC(=O)C(N)c1ccccc1 | N#C[CH-]OC(=O)C(N)c1ccccc1 | 361.4 |
| methoxycarbonyl | COC(=O)COC(=O)C(N)c1ccccc1 | COC(=O)[CH-]OC(=O)C(N)c1ccccc1 | 363.0 |
| carbamoyl | NC(=O)COC(=O)C(N)c1ccccc1 | NC(=O)[CH-]OC(=O)C(N)c1ccccc1 | 367.0 |